Enthalpies of homolysis, calculated (isolated molecules, 298.15 K, some bonds left out, machine-learned potential, ±0.02 eV)

COC(=O)CSC

| bond | radicals formed | enthalpy of homolysis (eV) |
| --- | --- | --- |
| C-S | [CH2]C(=O)OC + C[S] | 2.960 |
| C-S | COC(=O)C[S] + methyl radical ([CH3]) | 3.261 |
| C-O | methyl radical ([CH3]) + CSCC([O])=O | 3.682 |
| C-C | CO[C]=O + [CH2]SC | 3.684 |
| C-H | COC(=O)[CH]SC + hydrogen atom ([H]) | 3.731 |
| C-H | [CH2]SCC(=O)OC + hydrogen atom ([H]) | 4.104 |
| C-H | [CH2]OC(=O)CSC + hydrogen atom ([H]) | 4.315 |
| C-O | methoxy radical (C[O]) + CSC[C]=O | 4.321 |

OCc1ccn[nH]1

| bond | radicals formed | enthalpy of homolysis (eV) |
| --- | --- | --- |
| C-O | hydroxyl radical ([OH]) + [CH2]c1ccn[nH]1 | 3.528 |
| C-H | O[CH]c1ccn[nH]1 + hydrogen atom ([H]) | 3.666 |
| O-H | [O]Cc1ccn[nH]1 + hydrogen atom ([H]) | 4.573 |
| C-C | [CH2]O + [c]1ccn[nH]1 | 4.641 |
| N-H | OCC1=CC=N[N]1 + hydrogen atom ([H]) | 4.708 |
| C-H | OCc1c[c]n[nH]1 + hydrogen atom ([H]) | 5.085 |
| C-H | OCc1[c]cn[nH]1 + hydrogen atom ([H]) | 5.225 |

C[Si](C)(C)c1cc(NCc2nnsn2)cc(C(=O)O)c1

| bond | radicals formed | enthalpy of homolysis (eV) |
| --- | --- | --- |
| C-N | C[Si](C)(C)c1cc([NH])cc(C(=O)O)c1 + [CH2]c1nnsn1 | 2.798 |
| C-H | C[Si](C)(C)c1cc(N[CH]c2nnsn2)cc(C(=O)O)c1 + hydrogen atom ([H]) | 3.360 |
| N-H | C[Si](C)(C)c1cc([N]Cc2nnsn2)cc(C(=O)O)c1 + hydrogen atom ([H]) | 3.954 |
| C-Si | methyl radical ([CH3]) + C[Si](C)c1cc(NCc2nnsn2)cc(C(=O)O)c1 | 3.973 |
| C-C | [CH2]Nc1cc(C(=O)O)cc([Si](C)(C)C)c1 + [c]1nnsn1 | 4.377 |
| C-H | [CH2][Si](C)(C)c1cc(NCc2nnsn2)cc(C(=O)O)c1 + hydrogen atom ([H]) | 4.403 |
| C-N | C[Si](C)(C)c1c[c]cc(C(=O)O)c1 + [NH]Cc1nnsn1 | 4.462 |
| C-Si | C[Si](C)C + O=C(O)c1c[c]cc(NCc2nnsn2)c1 | 4.529 |
| C-C | C[Si](C)(C)c1c[c]cc(NCc2nnsn2)c1 + O=[C]O | 4.624 |
| O-H | C[Si](C)(C)c1cc(NCc2nnsn2)cc(C([O])=O)c1 + hydrogen atom ([H]) | 4.737 |
| C-O | C[Si](C)(C)c1cc([C]=O)cc(NCc2nnsn2)c1 + hydroxyl radical ([OH]) | 4.750 |
| C-H | C[Si](C)(C)c1[c]c(NCc2nnsn2)cc(C(=O)O)c1 + hydrogen atom ([H]) | 4.783 |
| C-H | C[Si](C)(C)c1[c]c(C(=O)O)cc(NCc2nnsn2)c1 + hydrogen atom ([H]) | 4.904 |
| C-H | C[Si](C)(C)c1cc(NCc2nnsn2)[c]c(C(=O)O)c1 + hydrogen atom ([H]) | 4.959 |

C=CCCC(=O)C(=O)CCN

| bond | radicals formed | enthalpy of homolysis (eV) |
| --- | --- | --- |
| C-C | allyl radical ([CH2]C=C) + [CH2]C(=O)C(=O)CCN | 2.956 |
| C-C | C=CCC[C]=O + NCC[C]=O | 3.205 |
| C-C | [CH2]C(=O)C(=O)CCC=C + [CH2]N | 3.322 |
| C-C | [CH2]CC=C + NCCC(=O)[C]=O | 3.653 |
| C-C | C=CCCC(=O)[C]=O + [CH2]CN | 3.705 |
| C-H | C=C[CH]CC(=O)C(=O)CCN + hydrogen atom ([H]) | 3.707 |
| C-N | [CH2]CC(=O)C(=O)CCC=C + amino radical ([NH2]) | 3.761 |
| C-H | C=CCCC(=O)C(=O)C[CH]N + hydrogen atom ([H]) | 3.860 |
| C-H | C=CC[CH]C(=O)C(=O)CCN + hydrogen atom ([H]) | 3.963 |
| C-H | C=CCCC(=O)C(=O)[CH]CN + hydrogen atom ([H]) | 3.976 |
| C-C | vinyl radical ([CH]=C) + [CH2]CC(=O)C(=O)CCN | 4.352 |
| N-H | C=CCCC(=O)C(=O)CC[NH] + hydrogen atom ([H]) | 4.357 |
| C-H | C=[C]CCC(=O)C(=O)CCN + hydrogen atom ([H]) | 4.684 |
| C-H | [CH]=CCCC(=O)C(=O)CCN + hydrogen atom ([H]) | 4.845 |

CC(=O)OCOC(=O)c1cccc(N)c1

| bond | radicals formed | enthalpy of homolysis (eV) |
| --- | --- | --- |
| C-O | CC([O])=O + [CH2]OC(=O)c1cccc(N)c1 | 3.881 |
| C-O | [CH2]OC(C)=O + Nc1cccc(C([O])=O)c1 | 3.898 |
| N-H | CC(=O)OCOC(=O)c1cccc([NH])c1 + hydrogen atom ([H]) | 3.988 |
| C-C | methyl radical ([CH3]) + Nc1cccc(C(=O)OCO[C]=O)c1 | 4.119 |
| C-O | acetyl radical (C[C]=O) + Nc1cccc(C(=O)OC[O])c1 | 4.194 |
| C-O | CC(=O)OC[O] + Nc1cccc([C]=O)c1 | 4.200 |
| C-H | [CH2]C(=O)OCOC(=O)c1cccc(N)c1 + hydrogen atom ([H]) | 4.315 |
| C-H | CC(=O)O[CH]OC(=O)c1cccc(N)c1 + hydrogen atom ([H]) | 4.361 |
| C-N | CC(=O)OCOC(=O)c1c[c]ccc1 + amino radical ([NH2]) | 4.542 |
| C-C | CC(=O)OCO[C]=O + Nc1c[c]ccc1 | 4.693 |
| C-H | CC(=O)OCOC(=O)c1c[c]cc(N)c1 + hydrogen atom ([H]) | 4.894 |
| C-H | CC(=O)OCOC(=O)c1cc[c]c(N)c1 + hydrogen atom ([H]) | 4.912 |
| C-H | CC(=O)OCOC(=O)c1[c]c(N)ccc1 + hydrogen atom ([H]) | 4.969 |
| C-H | CC(=O)OCOC(=O)c1[c]ccc(N)c1 + hydrogen atom ([H]) | 4.988 |

CC(=O)Nc1cnc(OC(C)=O)nc1

| bond | radicals formed | enthalpy of homolysis (eV) |
| --- | --- | --- |
| C-O | CC(=O)Nc1cnc([O])nc1 + acetyl radical (C[C]=O) | 3.506 |
| C-N | acetyl radical (C[C]=O) + CC(=O)Oc1ncc([NH])cn1 | 3.626 |
| C-C | methyl radical ([CH3]) + CC(=O)Oc1ncc(N[C]=O)cn1 | 3.873 |
| C-C | CC(=O)Nc1cnc(O[C]=O)nc1 + methyl radical ([CH3]) | 4.048 |
| N-H | CC(=O)[N]c1cnc(OC(C)=O)nc1 + hydrogen atom ([H]) | 4.231 |
| C-H | [CH2]C(=O)Nc1cnc(OC(C)=O)nc1 + hydrogen atom ([H]) | 4.254 |
| C-H | [CH2]C(=O)Oc1ncc(NC(C)=O)cn1 + hydrogen atom ([H]) | 4.284 |
| C-O | CC(=O)Nc1cn[c]nc1 + CC([O])=O | 4.399 |
| C-H | CC(=O)Nc1[c]nc(OC(C)=O)nc1 + hydrogen atom ([H]) | 4.609 |
| C-N | CC([NH])=O + CC(=O)Oc1nc[c]cn1 | 4.800 |

COC(=O)CC(=O)CC(=O)OO

| bond | radicals formed | enthalpy of homolysis (eV) |
| --- | --- | --- |
| O-O | COC(=O)CC(=O)CC([O])=O + hydroxyl radical ([OH]) | 2.015 |
| C-C | COC(=O)C[C]=O + [CH2]C(=O)OO | 3.458 |
| C-C | [CH2]C(=O)OC + O=[C]CC(=O)OO | 3.517 |
| C-O | COC(=O)CC(=O)C[C]=O + [O]O | 3.551 |
| C-C | CO[C]=O + [CH2]C(=O)CC(=O)OO | 3.772 |
| C-O | methyl radical ([CH3]) + [O]C(=O)CC(=O)CC(=O)OO | 3.923 |
| C-H | COC(=O)[CH]C(=O)CC(=O)OO + hydrogen atom ([H]) | 4.001 |
| C-H | COC(=O)CC(=O)[CH]C(=O)OO + hydrogen atom ([H]) | 4.015 |
| O-H | COC(=O)CC(=O)CC(=O)O[O] + hydrogen atom ([H]) | 4.219 |
| C-H | [CH2]OC(=O)CC(=O)CC(=O)OO + hydrogen atom ([H]) | 4.356 |
| C-O | methoxy radical (C[O]) + O=[C]CC(=O)CC(=O)OO | 4.386 |

C=CC(C[N+](=O)[O-])C(=O)NCS(C)(=O)=O

| bond | radicals formed | enthalpy of homolysis (eV) |
| --- | --- | --- |
| C-S | [CH2]NC(=O)C(C=C)C[N+](=O)[O-] + C[S](=O)=O | 2.900 |
| C-S | C=CC(C[N+](=O)[O-])C(=O)NC[S](=O)=O + methyl radical ([CH3]) | 3.208 |
| C-C | C=C[CH]C(=O)NCS(C)(=O)=O + [CH2][N+](=O)[O-] | 3.240 |
| C-C | C=C[CH]C[N+](=O)[O-] + CS(=O)(=O)CN[C]=O | 3.348 |
| C-H | C=C[C](C[N+](=O)[O-])C(=O)NCS(C)(=O)=O + hydrogen atom ([H]) | 3.683 |
| C-H | C=CC(C[N+](=O)[O-])C(=O)N[CH]S(C)(=O)=O + hydrogen atom ([H]) | 4.106 |
| C-C | vinyl radical ([CH]=C) + CS(=O)(=O)CNC(=O)[CH]C[N+](=O)[O-] | 4.213 |
| C-H | C=CC([CH][N+](=O)[O-])C(=O)NCS(C)(=O)=O + hydrogen atom ([H]) | 4.283 |
| C-N | C=CC([C]=O)C[N+](=O)[O-] + CS(=O)(=O)C[NH] | 4.436 |
| C-N | C=CC(C[N+](=O)[O-])C([NH])=O + [CH2]S(C)(=O)=O | 4.450 |
| C-H | [CH2]S(=O)(=O)CNC(=O)C(C=C)C[N+](=O)[O-] + hydrogen atom ([H]) | 4.551 |
| C-H | C=[C]C(C[N+](=O)[O-])C(=O)NCS(C)(=O)=O + hydrogen atom ([H]) | 4.741 |
| C-H | [CH]=CC(C[N+](=O)[O-])C(=O)NCS(C)(=O)=O + hydrogen atom ([H]) | 4.832 |
| N-H | C=CC(C[N+](=O)[O-])C(=O)[N]CS(C)(=O)=O + hydrogen atom ([H]) | 4.869 |